**Electron affinities of radicals, calculated (isolated molecules, 298.15 K, ±0.02 eV)**

| radical | anion | electron affinity (eV) |
| --- | --- | --- |
| C=C[CH]C(=O)OCC1CC1 | C=C[CH-]C(=O)OCC1CC1 | 1.744 |